Calculated positions (Å) and forces (eV/Å, ±0.009), a distorted molecule. Atoms in the order of the SMILES, hydrogens last

COc1ccc([C@H](O)C(=O)CCC(=O)O)cc1

Energy above the relaxed shape: 0.46 eV

atom  x (Å)  y (Å)  z (Å)  Fx (eV/Å)  Fy (eV/Å)  Fz (eV/Å)
C1    5.37   0.53   0.36   -2.45      -0.08      -0.90
O2    4.31   0.39   1.31   2.39       -0.30      0.88
C3    3.07   0.62   0.96   -1.08      0.13       -1.85
C4    2.10   0.48   1.92   -2.41      0.23       0.18
C5    0.72   0.65   1.58   1.20       -0.60      2.04
C6    0.35   0.96   0.30   -0.92      0.70       -1.94
C7    -1.13  1.12   -0.12  0.96       -0.46      1.27
O8    -1.89  1.20   1.08   -0.50      -0.23      -0.75
C9    -1.49  -0.08  -1.00  0.05       0.69       0.55
O10   -1.50  0.07   -2.19  -0.07      -0.34      -0.56
C11   -1.78  -1.41  -0.33  1.14       1.14       0.93
C12   -3.01  -2.00  -0.86  -0.73      -0.82      -1.92
C13   -4.22  -1.17  -0.61  -1.25      -1.10      -0.53
O14   -4.27  -0.09  -0.12  0.48       1.66       0.81
O15   -5.36  -1.77  -1.03  -0.13      0.25       0.10
C16   1.33   1.14   -0.70  0.83       -1.04      2.11
C17   2.68   0.91   -0.36  -0.52      0.87       -0.99
H18   5.36   1.52   -0.07  0.20       0.55       -0.06
H19   5.23   -0.18  -0.45  0.04       -0.17      -0.10
H20   6.26   0.32   0.86   1.58       -0.26      1.05
H21   2.37   0.24   2.93   0.12       -0.07      0.25
H22   -0.04  0.54   2.38   0.57       0.11       -0.75
H23   -1.24  2.00   -0.73  -0.07      0.22       -0.14
H24   -2.80  0.99   0.81   0.20       0.14       0.27
H25   -1.84  -1.25  0.76   0.05       -0.06      -0.28
H26   -0.91  -2.03  -0.51  0.05       -0.26      -0.07
H27   -2.95  -2.14  -1.97  0.00       0.10       0.95
H28   -3.18  -2.97  -0.44  -0.23      -0.56      0.16
H29   -6.09  -1.14  -0.82  0.65       -0.49      -0.17
H30   1.02   1.36   -1.68  -0.02      0.26       -0.84
H31   3.42   1.08   -1.14  -0.11      -0.22      0.33